# Computed vibrations of O=S(=O)(N[C@H]1CCCC[C@@H]2COCN[C@@H]21)C1CCOCC1, C14H26N2O4S (isolated molecules, harmonic)

Frequencies (harmonic, cm-1): 24, 30, 40, 54, 88, 103, 146, 157, 174, 194, 219, 240, 244, 269, 277, 280, 294, 323, 346, 371, 378, 395, 416, 450, 453, 476, 484, 498, 534, 554, 575, 599, 619, 639, 712, 773, 792, 810, 828, 836, 854, 865, 880, 910, 925, 934, 956, 969, 982, 999, 1005, 1015, 1025, 1036, 1058, 1070, 1078, 1098, 1115, 1130, 1133, 1137, 1139, 1162, 1168, 1177, 1178, 1199, 1205, 1212, 1237, 1254, 1268, 1271, 1290, 1293, 1299, 1306, 1314, 1317, 1320, 1334, 1340, 1341, 1365, 1370, 1376, 1380, 1387, 1387, 1390, 1395, 1400, 1408, 1422, 1423, 1432, 1463, 1482, 1489, 1494, 1496, 1501, 1502, 1504, 1513, 1516, 1520, 1523, 2864, 2899, 2979, 2983, 2985, 3021, 3029, 3035, 3036, 3041, 3047, 3048, 3052, 3066, 3081, 3087, 3096, 3099, 3105, 3109, 3113, 3115, 3117, 3124, 3506, 3587
Zero-point energy: 260.0 kcal/mol
Entropy at 298.15 K (vibrations below 60 cm^-1 counted as 60): 592.8 J/(mol K)
Rotational constants (GHz): 0.547, 0.173, 0.147